# Reaction energies, calculated (gas phase, 298.15 K, ±3 kJ/mol)

reaction: type, ΔH (kJ/mol), ΔG (kJ/mol)
CC(=O)CC(=O)NCF + [H][H] -> CC(O)CC(=O)NCF: hydrogenation of the C=O bond, -63, -23
CC(=O)COCCN + NO -> CC(COCCN)=NO + O: oxime formation, -49, -42
COC(=O)C=CC=CN + C=CC=C -> COC(=O)C1CC=CCC1C=CN: Diels-Alder reaction with 1,3-butadiene, -141, -77
O=Cn1ccc(=O)cc1 + ClCl -> O=Cn1ccc(=O)cc1Cl + Cl: chlorination of the aromatic ring, -101, -100